## Heats of reaction, calculated (isolated molecules, 298.15 K, ±0.4 to 1 kcal/mol)

| reaction | type | heat of reaction (kcal/mol) |
| --- | --- | --- |
| CS(=O)(=O)C1CC1O + chlorine (ClCl) ⇌ CS(=O)(=O)C1C(O)C1Cl + hydrogen chloride (Cl) | chlorination of a saturated carbon | -25.7 |
| CS(=O)(=O)C1CC1O ⇌ CS(=O)(=O)C1=CC1 + water (O) | loss of water | 41.3 |
| CS(=O)(=O)C1CC1O ⇌ CS(=O)(=O)C1C=C1 + water (O) | loss of water | 34.4 |
| CS(=O)(=O)C1CC1O + chlorine (ClCl) ⇌ CS(=O)(=O)C1CC1(O)Cl + hydrogen chloride (Cl) | chlorination of a saturated carbon | -26.9 |
| CS(=O)(=O)C1CC1O + hydrogen ([H][H]) ⇌ CC(CO)S(C)(=O)=O | opening of the three-membered ring with hydrogen | -36.9 |
| CS(=O)(=O)C1CC1O + hydrogen ([H][H]) ⇌ CC(O)CS(C)(=O)=O | opening of the three-membered ring with hydrogen | -39.2 |
| CS(=O)(=O)C1CC1O ⇌ CS(=O)(=O)C1CC1=O + hydrogen ([H][H]) | loss of hydrogen from the alcohol | 32.6 |
| CS(=O)(=O)C1CC1c1ccc(C#N)cc1 + chlorine (ClCl) ⇌ CS(=O)(=O)C1CC1c1ccc(C#N)cc1Cl + hydrogen chloride (Cl) | chlorination of the aromatic ring | -28.3 |
| CS(=O)(=O)C1CC1c1ccc(C#N)cc1 + chlorine (ClCl) ⇌ N#Cc1ccc(C2CC2S(=O)(=O)CCl)cc1 + hydrogen chloride (Cl) | chlorination of a saturated carbon | -23.2 |
| CS(=O)(=O)C1CC1c1ccc(C#N)cc1 + hydrogen ([H][H]) ⇌ CC(Cc1ccc(C#N)cc1)S(C)(=O)=O | opening of the three-membered ring with hydrogen | -35.7 |
| CS(=O)(=O)C1CC1c1ccc(C#N)cc1 + nitric acid (O[N+](=O)[O-]) ⇌ CS(=O)(=O)C1CC1c1ccc(C#N)cc1[N+](=O)[O-] + water (O) | nitration of the aromatic ring with nitric acid | -25.6 |
| CS(=O)(=O)C1CC1c1ccc(C#N)cc1 + hydrogen ([H][H]) ⇌ CC(CS(C)(=O)=O)c1ccc(C#N)cc1 | opening of the three-membered ring with hydrogen | -35.1 |
| CS(=O)(=O)C1CC1c1ccc(C#N)cc1 + methane (C) ⇌ hydrogen cyanide (C#N) + Cc1ccc(C2CC2S(C)(=O)=O)cc1 | exchange of groups with methane | 8.6 |
| CS(=O)(=O)C1CC1c1ccc(C#N)cc1 + nitric acid (O[N+](=O)[O-]) ⇌ CS(=O)(=O)C1CC1c1ccc(C#N)c([N+](=O)[O-])c1 + water (O) | nitration of the aromatic ring with nitric acid | -23.4 |
| CS(=O)(=O)C1CC1c1ccc(C#N)cc1 + water (O) ⇌ CS(=O)(=O)C1CC1c1ccc(C(N)=O)cc1 | addition of water to the C≡N bond | -18.2 |
| methylsulfinylcyclopropane (CS(=O)C1CC1) + chlorine (ClCl) ⇌ O=S(CCl)C1CC1 + hydrogen chloride (Cl) | chlorination of a saturated carbon | -25.4 |
| methylsulfinylcyclopropane (CS(=O)C1CC1) + hydrogen ([H][H]) ⇌ CCCS(C)=O | opening of the three-membered ring with hydrogen | -35.6 |
| methylsulfinylcyclopropane (CS(=O)C1CC1) + chlorine (ClCl) ⇌ CS(=O)C1CC1Cl + hydrogen chloride (Cl) | chlorination of a saturated carbon | -27.4 |
| methylsulfinylcyclopropane (CS(=O)C1CC1) + hydrogen ([H][H]) ⇌ CC(C)S(C)=O | opening of the three-membered ring with hydrogen | -37.1 |
| CS(=O)C1CC1CO ⇌ CS(=O)C1CC1C=O + hydrogen ([H][H]) | loss of hydrogen from the alcohol | 16.8 |
| CS(=O)C1CC1CO + methane (C) ⇌ CC1CC1S(C)=O + methanol (CO) | exchange of groups with methane | 7.3 |
| CS(=O)C1CC1CO + chlorine (ClCl) ⇌ O=S(CCl)C1CC1CO + hydrogen chloride (Cl) | chlorination of a saturated carbon | -23.1 |
| CS(=O)C1CC1CO + chlorine (ClCl) ⇌ CS(=O)C1C(Cl)C1CO + hydrogen chloride (Cl) | chlorination of a saturated carbon | -25.8 |
| CS(=O)C1CC1CO ⇌ C=C1CC1S(C)=O + water (O) | loss of water | 21.5 |
| CS(=O)C1CC1CO + hydrogen ([H][H]) ⇌ CC(CO)CS(C)=O | opening of the three-membered ring with hydrogen | -36.9 |
| CS(=O)C1CC1CO + hydrogen ([H][H]) ⇌ CS(=O)CCCCO | opening of the three-membered ring with hydrogen | -34.8 |
| CS(=O)C1CC1N + hydrogen ([H][H]) ⇌ CS(=O)CCCN | opening of the three-membered ring with hydrogen | -34.1 |
| CS(=O)C1CC1N + hydrogen ([H][H]) ⇌ CC(N)CS(C)=O | opening of the three-membered ring with hydrogen | -37.0 |
| CS(=O)C1CC1N + chlorine (ClCl) ⇌ CS(=O)C1CC1(N)Cl + hydrogen chloride (Cl) | chlorination of a saturated carbon | -30.4 |
| CS(=O)C1CC1N + chlorine (ClCl) ⇌ NC1CC1S(=O)CCl + hydrogen chloride (Cl) | chlorination of a saturated carbon | -25.0 |
| CS(=O)C1CC1c1ccc(C(F)(F)F)cc1 + chlorine (ClCl) ⇌ CS(=O)C1CC1c1ccc(C(F)(F)F)c(Cl)c1 + hydrogen chloride (Cl) | chlorination of the aromatic ring | -25.1 |
| CS(=O)C1CC1c1ccc(C(F)(F)F)cc1 + chlorine (ClCl) ⇌ CS(=O)C1CC1c1ccc(C(F)(F)F)cc1Cl + hydrogen chloride (Cl) | chlorination of the aromatic ring | -28.2 |
| CS(=O)C1CC1c1ccc(C(F)(F)F)cc1 + nitric acid (O[N+](=O)[O-]) ⇌ CS(=O)C1CC1c1ccc(C(F)(F)F)cc1[N+](=O)[O-] + water (O) | nitration of the aromatic ring with nitric acid | -25.5 |
| CS(=O)C1CC1c1ccc(C(F)(F)F)cc1 + nitric acid (O[N+](=O)[O-]) ⇌ CS(=O)C1CC1c1ccc(C(F)(F)F)c([N+](=O)[O-])c1 + water (O) | nitration of the aromatic ring with nitric acid | -22.1 |
| CS(=O)C1CC1c1ccc(C(F)(F)F)cc1 + chlorine (ClCl) ⇌ CS(=O)C1C(Cl)C1c1ccc(C(F)(F)F)cc1 + hydrogen chloride (Cl) | chlorination of a saturated carbon | -25.5 |
| CS(=O)C1CC1c1ccc(C(F)(F)F)cc1 + hydrogen ([H][H]) ⇌ CC(Cc1ccc(C(F)(F)F)cc1)S(C)=O | opening of the three-membered ring with hydrogen | -34.8 |
| CS(=O)C1CC1c1ccc(C(F)(F)F)cc1 + hydrogen ([H][H]) ⇌ CC(CS(C)=O)c1ccc(C(F)(F)F)cc1 | opening of the three-membered ring with hydrogen | -33.6 |
| CS(=O)C1CC1c1ccc(C(F)(F)F)cc1 + methane (C) ⇌ Cc1ccc(C2CC2S(C)=O)cc1 + fluoroform (FC(F)F) | exchange of groups with methane | 5.8 |
| CSC1CC1C1CC1 + chlorine (ClCl) ⇌ CSC1(Cl)CC1C1CC1 + hydrogen chloride (Cl) | chlorination of a saturated carbon | -29.2 |
| CSC1CC1C1CC1 + chlorine (ClCl) ⇌ ClCSC1CC1C1CC1 + hydrogen chloride (Cl) | chlorination of a saturated carbon | -28.2 |
| CSC1CC1C1CC1 + hydrogen ([H][H]) ⇌ CSCCCC1CC1 | opening of the three-membered ring with hydrogen | -34.0 |
| CSC1CC1C1CC1 + hydrogen ([H][H]) ⇌ CSC1CC1C(C)C | opening of the three-membered ring with hydrogen | -38.7 |
| CSC1CC1C1CC1 + hydrogen peroxide (OO) ⇌ CS(=O)C1CC1C1CC1 + water (O) | oxidation of the sulfur atom with hydrogen peroxide | -53.1 |
| CSC1CC1C=O + methylamine (CN) ⇌ CN=CC1CC1SC + water (O) | imine formation with methylamine | -3.5 |
| CSC1CC1C=O + hydrogen cyanide (C#N) ⇌ CSC1CC1C(O)C#N | addition of hydrogen cyanide to the carbonyl group | -12.0 |
| CSC1CC1C=O + hydrogen peroxide (OO) ⇌ CS(=O)C1CC1C=O + water (O) | oxidation of the sulfur atom with hydrogen peroxide | -52.6 |
| CSC1CC1C=O + water (O) ⇌ CSC1CC1C(O)O | hydration of the carbonyl group | -5.7 |
| CSC1CC1C=O + chlorine (ClCl) ⇌ CSC1(Cl)CC1C=O + hydrogen chloride (Cl) | chlorination of a saturated carbon | -26.5 |
| CSC1CC1C=O + methane (C) ⇌ formaldehyde (C=O) + CSC1CC1C | exchange of groups with methane | 12.7 |
| CSC1CC1C=O + hydrogen ([H][H]) ⇌ CSCC(C)C=O | opening of the three-membered ring with hydrogen | -32.7 |
| CSC1CC1C=O + methanol (CO) ⇌ COC(O)C1CC1SC | addition of methanol to the carbonyl group | -10.6 |